**Calculated geometry (gas phase, Å, at the energy minimum)**

50
C17H31NO
H 1.503 0.067 -4.140
C 0.654 -1.539 -2.966
C -1.855 2.838 -1.639
H 2.358 0.407 2.381
H -2.447 3.506 -1.013
C 2.540 -2.117 1.916
H 0.002 0.723 4.595
H -0.988 2.663 0.699
H 2.565 -2.035 -0.303
H -3.518 1.676 0.235
H -0.889 3.312 -1.810
C -1.707 1.483 -0.941
C 0.240 0.736 2.392
C -0.627 -1.814 -2.201
H -1.466 -1.929 -2.900
H 0.478 1.789 2.558
C 0.555 -0.190 -3.667
C -0.044 0.027 3.759
H -1.056 -0.381 3.741
H 0.832 -2.344 -3.681
H 3.768 -1.014 0.469
H -3.075 0.000 -0.119
O -0.922 -0.768 -1.288
C -0.791 1.669 0.284
H 3.395 -1.941 2.570
H 0.561 -1.973 4.469
C 0.143 0.894 -2.673
C 1.472 -0.027 1.898
H -2.365 2.737 -2.600
H -0.194 -0.251 -4.462
H -0.012 1.836 -3.198
C 1.304 -1.427 2.463
C -1.136 0.478 -1.955
C -0.939 0.661 1.426
C 0.976 -1.133 3.913
H 2.430 -3.193 1.789
H -1.915 0.318 -2.719
H -1.033 -0.354 1.037
H -3.772 1.018 -1.382
H -0.553 -2.723 -1.604
H 0.414 -1.857 1.986
H 1.491 -1.527 -2.265
H 0.967 -0.517 0.005
C 2.744 -1.378 0.548
N 1.811 -0.221 0.490
H 1.874 -0.795 4.436
H 0.250 1.688 -0.046
H -1.861 0.867 1.974
C -3.100 1.010 -0.522
H 0.939 1.042 -1.939
SMILES: CC(C)(CC[C@H]1CC[C@@H]2CCN[C@H]21)[C@H]1CCCCO1